## Effects of one substituent (computed, isolated molecules, 298.15 K, ±2 kJ/mol)

### Bond dissociation enthalpy

{"substituent": "H", "molecule": "COC(=O)COC(=O)c1ccccc1", "product": "[CH2]C(=O)OC + [O]C(=O)c1ccccc1", "bond_dissociation_enthalpy_kj_per_mol": 346.8}
{"substituent": "ethynyl", "molecule": "C#Cc1cccc(C(=O)OCC(=O)OC)c1", "product": "C#Cc1cccc(C([O])=O)c1 + [CH2]C(=O)OC", "bond_dissociation_enthalpy_kj_per_mol": 348.7}
{"substituent": "methoxycarbonyl", "molecule": "COC(=O)COC(=O)c1cccc(C(=O)OC)c1", "product": "[CH2]C(=O)OC + COC(=O)c1cccc(C([O])=O)c1", "bond_dissociation_enthalpy_kj_per_mol": 348.7}
{"substituent": "carbamoyl", "molecule": "COC(=O)COC(=O)c1cccc(C(N)=O)c1", "product": "[CH2]C(=O)OC + NC(=O)c1cccc(C([O])=O)c1", "bond_dissociation_enthalpy_kj_per_mol": 350.3}
{"substituent": "trifluoromethyl", "molecule": "COC(=O)COC(=O)c1cccc(C(F)(F)F)c1", "product": "[CH2]C(=O)OC + [O]C(=O)c1cccc(C(F)(F)F)c1", "bond_dissociation_enthalpy_kj_per_mol": 351.7}

{"substituent": "allyl", "molecule": "C=CCc1ccc(C#CC)[nH]1", "product": "C=CCc1c[c]c(C#CC)[nH]1 + [H]", "bond_dissociation_enthalpy_kj_per_mol": 501.0}
{"substituent": "silyl", "molecule": "CC#Cc1ccc([SiH3])[nH]1", "product": "CC#Cc1[c]cc([SiH3])[nH]1 + [H]", "bond_dissociation_enthalpy_kj_per_mol": 501.2}
{"substituent": "H", "molecule": "CC#Cc1ccc[nH]1", "product": "CC#Cc1[c]cc[nH]1 + [H]", "bond_dissociation_enthalpy_kj_per_mol": 501.8}
{"substituent": "oxiranyl", "molecule": "CC#Cc1ccc(C2CO2)[nH]1", "product": "CC#Cc1[c]cc(C2CO2)[nH]1 + [H]", "bond_dissociation_enthalpy_kj_per_mol": 501.8}
{"substituent": "nitro", "molecule": "CC#Cc1ccc([N+](=O)[O-])[nH]1", "product": "CC#Cc1[c]cc([N+](=O)[O-])[nH]1 + [H]", "bond_dissociation_enthalpy_kj_per_mol": 504.7}

### Hydrolysis of the C(=O)-O bond with O

{"substituent": "nitro", "molecule": "CC(=O)OC(CC1CC1)[N+](=O)[O-]", "product": "CC(=O)O + O=[N+]([O-])C(O)CC1CC1", "reaction_enthalpy_kj_per_mol": 0.5}
{"substituent": "carboxymethyl", "molecule": "CC(=O)OC(CC(=O)O)CC1CC1", "product": "CC(=O)O + O=C(O)CC(O)CC1CC1", "reaction_enthalpy_kj_per_mol": 8.0}
{"substituent": "H", "molecule": "CC(=O)OCCC1CC1", "product": "CC(=O)O + OCCC1CC1", "reaction_enthalpy_kj_per_mol": 17.1}
{"substituent": "dimethylamino", "molecule": "CC(=O)OC(CC1CC1)N(C)C", "product": "CC(=O)O + CN(C)C(O)CC1CC1", "reaction_enthalpy_kj_per_mol": 17.1}
{"substituent": "trimethylsilyl", "molecule": "CC(=O)OC(CC1CC1)[Si](C)(C)C", "product": "CC(=O)O + C[Si](C)(C)C(O)CC1CC1", "reaction_enthalpy_kj_per_mol": 18.5}